# Isomers (computed, gas phase, 298.15 K, ±0.2 kcal/mol)

## C11H14O

isomer: relative enthalpy (kcal/mol)
- Cc1ccc([C@@H]2CC[C@H]2O)cc1: 0.0
- Cc1ccc([C@@H]2CC[C@@H]2O)cc1: 0.7

## C5H8ClNO2

- O=N[C@@H](CCl)C[C@@H]1CO1: 0.0
- O=N[C@@H](CCl)C[C@H]1CO1: 0.5

## C5H4FNO2

- N#C[C@@H](O)/C=C\C(=O)F: 0.9
- N#C[C@@H](O)/C=C/C(=O)F: 0.0

## C12H15FO

- F[C@H]1CC[C@H](Oc2ccccc2)CC1: 0.2
- F[C@H]1CC[C@@H](Oc2ccccc2)CC1: 0.0

## C15H18N2O2

- C=C[C@@H]1C[C@@H](C(C)=O)C[C@@H]1/N=N/c1cccc(O)c1: 1.5
- C=C[C@@H]1C[C@H](C(C)=O)C[C@@H]1/N=N/c1cccc(O)c1: 0.0

## C16H32N2O2

- C[C@@H]1CC[C@@](O)(CN)CC[C@H]1CO[C@H]1CCCCNC1: 0.0
- C[C@@H]1CC[C@@](O)(CN)CC[C@H]1CO[C@@H]1CCCCNC1: 1.0
- C[C@@H]1CC[C@@](O)(CN)CC[C@@H]1CO[C@@H]1CCCCNC1: 1.9
- C[C@@H]1CC[C@@](O)(CN)CC[C@@H]1CO[C@H]1CCCCNC1: 0.5